**Computed reaction enthalpies from bond strengths (gas phase, 298.15 K, bond dissociation enthalpies in kJ/mol, machine-learned potential, ±2 kJ/mol)**

C#CCC(=C=O)C=O + hydrogen bromide, Br -> C#CCBr + O=C=CC=O
Broken: C-C in C#CCC(=C=O)C=O 353, Br-H in hydrogen bromide, Br 365
Formed: C-Br in C#CCBr 237, C-H in O=C=CC=O 453
ΔH = 718 - 690 = 28 kJ/mol

C#CCC(=C=O)CC(C)(C)C + water, O -> hydroxymethylacetylene, C#CCO + CC(C)(C)CC=C=O
Broken: C-C in C#CCC(=C=O)CC(C)(C)C 316, O-H in water, O 496
Formed: C-O in hydroxymethylacetylene, C#CCO 337, C-H in CC(C)(C)CC=C=O 419
ΔH = 812 - 756 = 56 kJ/mol